Computed electron affinities of radicals (gas phase, 298.15 K, from a machine-learned potential, ±0.6 kcal/mol)

radical,anion,electron affinity (kcal/mol)
COC(=O)[CH]NC(=O)c1cccc(C(=O)O)c1,COC(=O)[CH-]NC(=O)c1cccc(C(=O)O)c1,44.7
[CH2]S(=O)(=O)c1cccc(C(=O)NC)c1,[CH2-]S(=O)(=O)c1cccc(C(=O)NC)c1,59.6
C[N]C(=O)c1cccc(S(C)(=O)=O)c1,C[N-]C(=O)c1cccc(S(C)(=O)=O)c1,75.0
C[N]C(=O)c1cccc([N+](=O)[O-])c1,C[N-]C(=O)c1cccc([N+](=O)[O-])c1,76.1
COC(=O)C[N]C(=O)c1cccc(C(=O)O)c1,COC(=O)C[N-]C(=O)c1cccc(C(=O)O)c1,78.0
COC(=O)CNC(=O)c1cccc(C([O])=O)c1,COC(=O)CNC(=O)c1cccc(C(=O)[O-])c1,88.1